## Reaction energies, calculated (gas phase, 298.15 K, machine-learned potential, ±0.7 kcal/mol)

reaction: type; heat of reaction (kcal/mol)
CSC1CN(C(F)(F)F)CCO1 + OO ⇌ CS(=O)C1CN(C(F)(F)F)CCO1 + O: oxidation of the sulfur atom with hydrogen peroxide; -49.0
CSC1CN(C(N)=O)CCO1 + ClCl ⇌ CSC1CN(C(N)=O)C(Cl)CO1 + Cl: chlorination of a saturated carbon; -31.8
CSC1CN(C2CC2)CCO1 + ClCl ⇌ ClCSC1CN(C2CC2)CCO1 + Cl: chlorination of a saturated carbon; -28.2